Calculated geometry (isolated molecules, Å, at the energy minimum):

33
C14H16NOP
N 7.00 0.21 1.05
C 0.21 0.51 2.05
H -2.35 -0.78 -0.77
C 5.85 0.27 1.21
C -1.08 0.82 -1.32
H -4.77 -0.93 -1.88
C -0.31 0.78 3.25
C -2.63 -1.96 -3.52
C -0.70 0.18 0.91
H -1.58 -2.19 -3.73
H -0.57 -0.86 0.59
H -1.39 0.82 3.39
C 4.43 0.34 1.41
H -4.86 0.80 -2.28
C -4.58 -0.18 -2.66
H 1.56 -0.93 0.18
H -3.22 -2.22 -4.40
H 3.99 -1.06 -0.15
C 3.58 -0.42 0.61
O -0.39 1.03 -0.18
H -0.77 1.52 -2.09
H -2.96 -2.58 -2.68
H 0.31 0.94 4.12
C -2.03 -0.09 -1.55
H -1.74 0.32 1.20
H -5.21 -0.40 -3.52
C 2.21 -0.35 0.81
P -2.82 -0.17 -3.17
C 1.67 0.47 1.81
H 2.14 1.92 3.33
C 2.54 1.24 2.58
C 3.91 1.18 2.39
H 4.57 1.78 2.99
SMILES: C=C(CO/C=C/P(C)C)c1ccc(C#N)cc1

18
C5H11NO
H 1.68 -0.61 2.17
C 0.71 -0.30 -1.17
N -2.50 0.10 -0.31
H 2.47 -1.38 0.79
C 0.55 -0.48 0.34
H 0.91 -1.23 -1.70
H -1.52 1.82 -0.83
H 2.43 0.38 0.92
C -0.33 0.72 0.66
H 1.53 0.40 -1.37
O -0.52 0.23 -1.64
H -0.89 0.63 1.59
H -3.07 0.12 -1.14
H -0.01 -1.40 0.52
H 0.29 1.62 0.70
C 1.86 -0.53 1.10
H -2.32 -0.87 -0.09
C -1.27 0.80 -0.55
SMILES: C[C@@H]1CO[C@@H](N)C1

20
C6H11BO2
H -0.47 -3.09 1.51
C -0.68 -0.55 2.08
H 0.35 1.44 -2.81
H 0.37 -2.74 -0.01
H -1.67 -0.50 -0.97
H 2.80 2.47 -0.33
H 1.33 0.06 1.39
H -0.57 2.59 -1.87
H -1.36 1.12 -2.48
C -0.65 -1.05 0.84
C -0.05 0.80 -0.79
C -0.52 -2.53 0.58
H -1.38 -2.88 0.01
H -0.82 0.51 2.25
O 1.98 2.26 -0.78
C -0.82 -0.21 -0.36
C -0.43 1.52 -2.06
O 1.89 0.73 0.98
H -0.59 -1.20 2.95
B 1.31 1.26 -0.14
SMILES: C=C(C)/C=C(/C)B(O)O

20
C6H11BO2
C 0.60 0.49 -0.49
H 0.56 2.60 -0.05
H 1.77 -0.24 -3.55
O 2.13 1.67 -2.20
H -0.06 1.59 1.25
C -2.26 -1.55 0.68
C -0.11 -0.62 -0.25
H -1.03 -1.09 3.05
H -0.15 -1.36 -1.04
C -0.44 -0.81 2.19
B 1.36 0.59 -1.86
H 0.56 -0.42 2.38
H -2.88 -0.85 0.13
H 1.67 1.68 0.96
C -0.90 -0.96 0.95
C 0.70 1.65 0.47
O 1.26 -0.43 -2.76
H 2.16 2.34 -1.52
H -2.76 -1.82 1.60
H -2.16 -2.45 0.06
SMILES: C=C(C)/C=C(\C)B(O)O

22
C7H11NO3
C -0.61 0.10 1.30
H -1.21 -0.27 2.13
C 0.66 -0.76 1.19
C -1.21 0.98 -0.89
O -0.83 -2.64 1.05
H -2.69 1.62 -2.27
H -0.34 1.14 1.49
H -2.61 -0.14 -2.12
O -0.45 1.92 -0.76
N -1.40 0.07 0.10
H 3.10 0.71 1.03
O 1.50 -0.98 -1.01
C 1.54 -0.34 0.02
H 1.23 -0.66 2.12
C 0.30 -2.23 1.02
H 1.15 -2.91 0.88
H 2.96 1.06 -0.71
H -1.92 -0.77 -0.09
H -1.34 0.74 -2.98
C -2.02 0.77 -2.14
C 2.41 0.87 0.20
H 1.78 1.73 0.43
SMILES: CC(=O)NC[C@@H](C=O)C(C)=O